**Dissociation curves, calculated (gas phase, molecules kept rigid in the shapes that they have in contact, zero with the same shapes far apart, ±0.1 kcal/mol)**

**C[C@@H](O)C(=O)O and C=C (ethylene), H···C**

| distance (Å) | energy (kcal/mol) |
| --- | --- |
| 1.95 | -2.1 |
| 2.15 | -4.1 |
| 2.35 | -4.6 |
| 2.55 | -4.4 |
| 2.75 | -3.8 |
| 3.05 | -2.9 |
| 3.35 | -2.1 |
| 3.85 | -1.2 |
| 4.35 | -0.7 |
| 5.35 | -0.3 |
| 6.35 | -0.1 |
| 8.35 | 0.0 |

**O=COC[SiH3] and c1ccoc1 (furan), Si···C**

| distance (Å) | energy (kcal/mol) |
| --- | --- |
| 3.48 | -1.9 |
| 3.68 | -3.7 |
| 3.88 | -4.1 |
| 4.08 | -3.9 |
| 4.28 | -3.4 |
| 4.58 | -2.6 |
| 4.88 | -1.9 |
| 5.38 | -1.1 |
| 5.88 | -0.7 |
| 6.88 | -0.2 |
| 7.88 | -0.1 |
| 9.88 | 0.0 |

**Cl (hydrogen chloride) and NC(N)=O (urea), H···O**

| distance (Å) | energy (kcal/mol) |
| --- | --- |
| 1.27 | -3.4 |
| 1.47 | -9.4 |
| 1.67 | -10.6 |
| 1.87 | -10.0 |
| 2.07 | -8.6 |
| 2.37 | -6.4 |
| 2.67 | -4.6 |
| 3.17 | -2.6 |
| 3.67 | -1.5 |
| 4.67 | -0.6 |
| 5.67 | -0.3 |
| 7.67 | -0.1 |

**C=C=CF and CC#N (acetonitrile), C···C**

| distance (Å) | energy (kcal/mol) |
| --- | --- |
| 3.08 | -1.9 |
| 3.28 | -3.8 |
| 3.48 | -4.3 |
| 3.68 | -4.0 |
| 3.88 | -3.6 |
| 4.18 | -2.8 |
| 4.48 | -2.2 |
| 4.98 | -1.4 |
| 5.48 | -1.0 |
| 6.48 | -0.5 |
| 7.48 | -0.3 |
| 9.48 | -0.1 |

**[Cl-] (chloride) and C (methane), Cl···H**

| distance (Å) | energy (kcal/mol) |
| --- | --- |
| 2.25 | -1.8 |
| 2.45 | -2.9 |
| 2.65 | -3.2 |
| 2.85 | -3.0 |
| 3.05 | -2.7 |
| 3.35 | -2.2 |
| 3.65 | -1.7 |
| 4.15 | -1.1 |
| 4.65 | -0.7 |
| 5.65 | -0.3 |
| 6.65 | -0.2 |
| 8.65 | -0.1 |

**C=C(C)/C=N/O and C#N (hydrogen cyanide), N···H**

| distance (Å) | energy (kcal/mol) |
| --- | --- |
| 1.73 | -2.2 |
| 1.93 | -4.7 |
| 2.13 | -5.2 |
| 2.33 | -4.9 |
| 2.53 | -4.3 |
| 2.83 | -3.3 |
| 3.13 | -2.4 |
| 3.63 | -1.4 |
| 4.13 | -0.9 |
| 5.13 | -0.3 |
| 6.13 | -0.2 |
| 8.13 | 0.0 |